# Calculated conformers of CO[C@H]1N[C@@H]1c1ccc(F)cc1 (isolated molecules, atoms numbered as in the SMILES, hydrogens last, machine-learned potential, ±0.004 eV)

| conformer | shape | relative energy (eV) |
| --- | --- | --- |
| 1 | C1-O2-C3-N4 -160°; N4-C5-C6-C7 -13° | 0.000 |
| 2 | C1-O2-C3-N4 76°; N4-C5-C6-C7 57° | 0.053 |
| 3 | C1-O2-C3-N4 -156°; N4-C5-C6-C7 -127° | 0.130 |